**Calculated bonds broken and formed (isolated molecules, 298.15 K, bond dissociation enthalpies in kJ/mol, from a machine-learned potential, ±1.9 kJ/mol)**

CCC(C)=NO + bromine (BrBr) -> CC(Br)=NO + bromoethane (CCBr); broken C-C in CCC(C)=NO 400.1, Br-Br in bromine (BrBr) 192.5; formed C-Br in CC(Br)=NO 316.1, C-Br in bromoethane (CCBr) 296.5; ΔH 592.6 - 612.6 = -20.0 kJ/mol